Calculated conformers (isolated molecules, atoms numbered as in the SMILES, hydrogens last, ±0.4 kJ/mol):

C/N=C(/CC(=O)OC)OC(F)(F)F

| conformer | shape | relative energy (kJ/mol) |
| --- | --- | --- |
| 1 | N2-C3-C4-C5 107°; C3-C4-C5-O6 -13°; C4-C5-O7-C8 178°; N2-C3-O9-C10 152°; C3-O9-C10-F11 -52° | 0.00 |
| 2 | N2-C3-C4-C5 108°; C3-C4-C5-O6 167°; C4-C5-O7-C8 -179°; N2-C3-O9-C10 155°; C3-O9-C10-F11 68° | 1.58 |
| 3 | N2-C3-C4-C5 0°; C3-C4-C5-O6 -95°; C4-C5-O7-C8 -176°; N2-C3-O9-C10 -144°; C3-O9-C10-F11 168° | 3.57 |
| 4 | N2-C3-C4-C5 -2°; C3-C4-C5-O6 99°; C4-C5-O7-C8 175°; N2-C3-O9-C10 175°; C3-O9-C10-F11 62° | 4.86 |

COc1ccc(/C(C)=C\Cc2ccccc2)cc1

| conformer | shape | relative energy (kJ/mol) |
| --- | --- | --- |
| 1 | C1-O2-C3-C4 0°; C5-C6-C7-C8 128°; C7-C9-C10-C11 112°; C9-C10-C11-C12 158° | 0.00 |
| 2 | C1-O2-C3-C4 -179°; C5-C6-C7-C8 -46°; C7-C9-C10-C11 108°; C9-C10-C11-C12 168° | 0.14 |
| 3 | C1-O2-C3-C4 -1°; C5-C6-C7-C8 -50°; C7-C9-C10-C11 112°; C9-C10-C11-C12 158° | 0.57 |
| 4 | C1-O2-C3-C4 0°; C5-C6-C7-C8 -49°; C7-C9-C10-C11 110°; C9-C10-C11-C12 164° | 0.57 |